**Proton affinities, calculated (gas phase, 298.15 K, from a machine-learned potential, ±0.6 kcal/mol)**

**COCc1ncno1**

ion formed: atom, proton affinity (kcal/mol)
- COCc1[nH+]cno1: N, 207.4
- COCc1nc[nH+]o1: N, 196.4
- C[OH+]Cc1ncno1: O, 188.7

**N#Cc1cccc(S(=O)(=O)NCCO)c1**

- N#Cc1cccc(S(=O)(=[OH+])NCCO)c1: O, 202.2
- [NH+]#Cc1cccc(S(=O)(=O)NCCO)c1: N, 191.8

**Oc1cnc(Cc2ccccc2)cn1**

- Oc1c[nH+]c(Cc2ccccc2)cn1: N, 221.5
- Oc1cnc(Cc2ccccc2)c[nH+]1: N, 213.7
- [OH2+]c1cnc(Cc2ccccc2)cn1: O, 172.4

**C#CCC(C)C=O**

- C#CCC(C)C=[OH+]: O, 195.4

**O=C(OCC(=O)n1cccc1)C1CSOC1(C(=O)CF)[N+](=O)[O-]**

- O=C(OCC(=[OH+])n1cccc1)C1CSOC1(C(=O)CF)[N+](=O)[O-]: O, 204.9
- O=C(COC(=[OH+])C1CSOC1(C(=O)CF)[N+](=O)[O-])n1cccc1: O, 201.4
- O=C(OCC(=O)n1cccc1)C1C[SH+]OC1(C(=O)CF)[N+](=O)[O-]: S, 198.5
- O=C(OCC(=O)n1cccc1)C1CS[OH+]C1(C(=O)CF)[N+](=O)[O-]: O, 185.2